**Bond strengths of CCC1CCOCN1, calculated (isolated molecules, 298.15 K, ±0.02 eV)**

bond  radicals formed                        bond dissociation enthalpy (eV)
C-C   methyl radical, [CH3] + [CH2]C1CCOCN1  3.897
C-C   ethyl radical, [CH2]C + [CH]1CCOCN1    3.718
C-H   [CH2]CC1CCOCN1 + hydrogen atom, [H]    4.389
C-H   C[CH]C1CCOCN1 + hydrogen atom, [H]     4.312
C-H   CC[C]1CCOCN1 + hydrogen atom, [H]      4.095
C-H   CCC1[CH]COCN1 + hydrogen atom, [H]     4.407
C-H   CCC1C[CH]OCN1 + hydrogen atom, [H]     4.211
C-H   CCC1CCO[CH]N1 + hydrogen atom, [H]     4.101
N-H   CCC1CCOC[N]1 + hydrogen atom, [H]      4.277